Computed vibrations (gas phase, harmonic)

CC(C)(C)[C@]1(N)O[C@@H]1N(/C=N\O)C(=O)c1nnon1, C9H14N6O4:

Frequencies (harmonic, cm-1): 31, 53, 56, 67, 69, 91, 118, 126, 182, 220, 234, 244, 253, 266, 276, 285, 291, 320, 331, 346, 362, 371, 395, 414, 469, 477, 494, 520, 571, 617, 648, 654, 668, 712, 732, 743, 794, 820, 854, 865, 912, 928, 951, 953, 958, 965, 984, 1000, 1045, 1050, 1056, 1086, 1130, 1160, 1235, 1240, 1255, 1265, 1286, 1330, 1360, 1363, 1399, 1401, 1404, 1423, 1433, 1482, 1485, 1489, 1498, 1502, 1511, 1522, 1536, 1575, 1671, 1720, 1762, 3034, 3041, 3050, 3113, 3115, 3117, 3122, 3136, 3144, 3157, 3239, 3539, 3627, 3843
Zero-point energy: 159.6 kcal/mol
Entropy at 298.15 K (vibrations below 60 cm^-1 counted as 60): 581.9 J/(mol K)
Rotational constants (GHz): 0.577, 0.310, 0.268

CC(C)(C)[C@]1(/N=C/c2ccccc2CCO)CN[C@H](C(F)F)S1, C17H24F2N2OS:

Frequencies (harmonic, cm-1): 26, 30, 48, 62, 74, 78, 95, 107, 120, 146, 158, 166, 196, 215, 230, 247, 262, 274, 279, 302, 309, 319, 340, 360, 365, 385, 401, 424, 439, 446, 468, 494, 512, 531, 548, 555, 577, 597, 608, 640, 662, 704, 750, 754, 762, 774, 790, 861, 870, 887, 899, 920, 952, 952, 963, 966, 977, 986, 1000, 1002, 1008, 1019, 1033, 1045, 1068, 1077, 1096, 1114, 1125, 1138, 1155, 1164, 1178, 1191, 1203, 1221, 1235, 1242, 1257, 1263, 1266, 1279, 1296, 1315, 1335, 1347, 1360, 1370, 1392, 1397, 1400, 1404, 1406, 1417, 1431, 1474, 1482, 1486, 1489, 1495, 1496, 1508, 1510, 1516, 1525, 1526, 1533, 1535, 1621, 1650, 1700, 2996, 3026, 3032, 3041, 3044, 3053, 3058, 3059, 3069, 3098, 3103, 3104, 3106, 3111, 3114, 3119, 3132, 3136, 3168, 3170, 3193, 3209, 3521, 3566
Zero-point energy: 247.1 kcal/mol
Entropy at 298.15 K (vibrations below 60 cm^-1 counted as 60): 656.9 J/(mol K)
Rotational constants (GHz): 0.410, 0.137, 0.130